Relaxed molecules, calculated positions (Å). Atoms in the order of the SMILES, hydrogens last

N#CCN(C=O)CO

atom x y z
N1 0.865 0.814 -2.609
C2 1.061 0.263 -1.612
C3 1.198 -0.462 -0.340
N4 0.070 -0.212 0.527
C5 0.296 0.400 1.730
O6 1.388 0.688 2.161
C7 -1.277 -0.364 0.026
O8 -1.799 0.788 -0.579
H9 1.296 -1.524 -0.561
H10 2.093 -0.128 0.182
H11 -0.637 0.586 2.279
H12 -1.282 -1.216 -0.658
H13 -1.931 -0.582 0.866
H14 -1.342 0.947 -1.411

N#CCc1cccnc1CO

atom x y z
N1 0.609 -3.356 1.160
C2 1.012 -2.432 0.595
C3 1.507 -1.253 -0.124
C4 0.394 -0.307 -0.505
C5 -0.056 -0.231 -1.813
C6 -1.085 0.648 -2.133
C7 -1.627 1.419 -1.119
N8 -1.202 1.355 0.147
C9 -0.217 0.515 0.450
C10 0.208 0.505 1.900
O11 -0.525 1.416 2.669
H12 2.028 -1.594 -1.017
H13 2.242 -0.756 0.512
H14 0.392 -0.853 -2.577
H15 -1.457 0.733 -3.143
H16 -2.429 2.116 -1.317
H17 0.088 -0.505 2.302
H18 1.274 0.752 1.957
H19 -1.156 1.825 2.058

N/N=C\[N+](=O)[O-]

atom x y z
N1 0.309 -0.761 -1.350
N2 0.574 0.451 -0.919
C3 0.265 0.882 0.246
N4 -0.448 0.141 1.262
O5 -0.643 0.712 2.323
O6 -0.822 -1.008 1.005
H7 0.510 -0.913 -2.318
H8 -0.271 -1.382 -0.807
H9 0.527 1.878 0.555